**Calculated tautomeric equilibria (gas phase, 298.15 K, machine-learned potential, ±1.5 kJ/mol)**

| tautomer A | tautomer B | ΔH (A to B) (kJ/mol) | ΔG (A to B) (kJ/mol) |
| --- | --- | --- | --- |
| CC(=O)NCN=C(C)O | CC(=O)NCNC(C)=O | -61 | -63 |
| C=C(O)NCN=C(C)O | CC(=O)NCNC(C)=O | -166 | -171 |
| CC(O)=NCN=C(C)O | CC(=O)NCNC(C)=O | -108 | -116 |
| C=C(O)NCNC(=C)O | CC(=O)NCNC(C)=O | -216 | -221 |
| OC#CB(O)O | O=C=CB(O)O | -138 | -136 |
| C=C(O)NC=[N+]=[N-] | CC(=O)NC=[N+]=[N-] | -94 | -96 |
| CC(O)=NC=[N+]=[N-] | CC(=O)NC=[N+]=[N-] | -30 | -31 |
| OCC1=CCC(=S)C=C1 | OCc1ccc(S)cc1 | -100 | -102 |
| CC=C1N=CC(F)=CN1 | CCc1ncc(F)cn1 | -109 | -106 |
| CN=C(O)CCC#N | CNC(=O)CCC#N | -61 | -64 |
| CNC(O)=CCC#N | CNC(=O)CCC#N | -99 | -106 |
| N#CCNC(O)=NCO | N#CCNC(=O)NCO | -61 | -63 |
| N#CCN=C(O)NCO | N#CCNC(=O)NCO | -66 | -65 |
| CCNc1nc[nH]n1 | CCNc1nnc[nH]1 | 31 | 31 |
| CCN=c1[nH]cn[nH]1 | CCNc1nnc[nH]1 | -24 | -19 |
| CCNc1ncn[nH]1 | CCNc1nnc[nH]1 | 28 | 29 |
| CCN=c1nc[nH][nH]1 | CCNc1nnc[nH]1 | -70 | -71 |
| CNC(O)=CS(C)(=O)=O | CNC(=O)CS(C)(=O)=O | -56 | -60 |
| CN=C(O)CS(C)(=O)=O | CNC(=O)CS(C)(=O)=O | -55 | -57 |
| [N-]=[N+]=CC(O)=CCl | [N-]=[N+]=CC(=O)CCl | -57 | -58 |
| ONC(O)=CCl | O=C(CCl)NO | -87 | -88 |
| ON=C(O)CCl | O=C(CCl)NO | -11 | -12 |
| O=NC(O)CCl | O=C(CCl)NO | -103 | -104 |
| OCc1c[nH]cn1 | OCc1cnc[nH]1 | 3 | 3 |